# Calculated electron affinities of radicals (gas phase, 298.15 K, ±2 kJ/mol)

radical	anion	electron affinity (kJ/mol)
CC[N]S(=O)(=O)CC(C)(C)C	CC[N-]S(=O)(=O)CC(C)(C)C	282
CCNS(=O)(=O)[CH]C(C)(C)C	CCNS(=O)(=O)[CH-]C(C)(C)C	193
CC[N]S(=O)(=O)CC1CC1	CC[N-]S(=O)(=O)CC1CC1	278
CCNS(=O)(=O)[CH]C1CC1	CCNS(=O)(=O)[CH-]C1CC1	185
CC[N]S(=O)(=O)CC=O	CC[N-]S(=O)(=O)CC=O	322
CCNS(=O)(=O)[CH]C=O	CCNS(=O)(=O)[CH-]C=O	312
CC[N]S(=O)(=O)CCc1ccccc1	CC[N-]S(=O)(=O)CCc1ccccc1	285
CCNS(=O)(=O)[CH]Cc1ccccc1	CCNS(=O)(=O)[CH-]Cc1ccccc1	198
CC[N]S(=O)(=O)CCl	CC[N-]S(=O)(=O)CCl	313
CCNS(=O)(=O)[CH]Cl	CCNS(=O)(=O)[CH-]Cl	224
CC[N]S(=O)(=O)CN(C)C	CC[N-]S(=O)(=O)CN(C)C	283
CCNS(=O)(=O)[CH]N(C)C	CCNS(=O)(=O)[CH-]N(C)C	146